Geometry and vibrations of N#C/C=C/[C@@H]1C[C@H]1Oc1ccccc1, C12H11NO, computed (gas phase, Å, at the energy minimum)

25
C12H11NO
O 0.122 1.038 1.493
H -1.225 0.405 -3.108
H 0.177 -3.327 0.143
C -0.184 0.680 -3.214
C -0.068 -2.595 0.899
C 0.209 -1.250 0.654
C -0.099 1.598 -0.918
H -1.142 1.349 -0.779
C -0.692 -0.700 2.829
C 0.753 1.448 0.324
C 0.486 1.278 -2.219
C -0.652 -2.996 2.092
N 0.934 0.137 -5.482
C 0.406 2.806 -0.144
H -0.862 -4.040 2.272
H 1.182 3.403 -0.598
C -0.962 -2.039 3.056
H 1.767 1.087 0.201
H -0.328 3.345 0.435
C -0.105 -0.308 1.627
H 1.528 1.538 -2.374
H -0.923 0.056 3.566
H 0.656 -0.956 -0.283
H -1.416 -2.338 3.991
C 0.438 0.382 -4.464

Frequencies (harmonic, cm-1): 32, 43, 67, 106, 124, 148, 223, 261, 285, 336, 392, 396, 420, 480, 515, 528, 566, 612, 625, 704, 766, 787, 816, 836, 855, 902, 905, 923, 980, 981, 986, 999, 1015, 1030, 1045, 1063, 1088, 1102, 1115, 1171, 1184, 1192, 1203, 1227, 1270, 1282, 1328, 1329, 1356, 1360, 1430, 1491, 1495, 1532, 1639, 1652, 1686, 2275, 3138, 3155, 3156, 3180, 3186, 3192, 3193, 3206, 3213, 3218, 3254
Zero-point energy: 521.8 kJ/mol
Entropy at 298.15 K (vibrations below 60 cm^-1 counted as 60): 466.9 J/(mol K)
Rotational constants (GHz): 1.183, 0.355, 0.282